Distorted molecules: calculated positions (Å), displacements from the relaxed shape (Å), forces (eV/Å, ±0.009) and work on the way back, half of force times distance (eV); atoms in the order of the SMILES, hydrogens last

C[S@@](=O)CC(=O)/C=C(/O)C#N

18
positions, displacements, forces, work
C 1.047 1.391 1.749 -0.019 -0.156 -0.098 1.845 8.205 0.837 0.699
S 0.469 2.398 0.282 0.026 -0.034 -0.132 -4.322 1.330 9.077 0.678
O 1.278 2.060 -0.748 -0.068 -0.056 -0.032 5.367 -2.160 -7.545 0.001
C -1.051 1.492 0.246 0.032 0.036 0.066 -3.613 1.042 -1.243 0.080
C -0.935 -0.021 0.165 -0.105 0.009 0.039 3.475 4.786 -6.468 0.287
O -1.082 -0.665 1.082 0.045 0.074 0.012 -1.712 -5.002 6.018 0.187
C -0.176 -0.475 -1.120 0.008 0.059 -0.026 -1.628 -2.746 1.552 0.108
C -0.020 -1.819 -1.374 0.018 0.028 -0.042 0.723 2.492 -1.548 -0.074
O 0.564 -2.289 -2.506 0.000 -0.016 -0.041 0.590 -0.572 -1.061 -0.026
C -0.407 -2.850 -0.576 0.088 0.046 -0.117 -2.675 -7.701 5.982 0.645
N -0.680 -3.880 0.058 0.118 -0.020 -0.048 1.507 5.665 -3.572 -0.118
H 0.382 1.477 2.561 0.054 -0.108 -0.086 -0.826 -0.003 0.850 0.059
H 1.348 0.502 1.548 0.060 -0.016 -0.027 1.338 -5.837 -1.711 -0.110
H 2.049 1.978 2.024 0.074 -0.085 -0.120 -2.051 -1.146 -0.286 0.010
H -1.499 1.909 -0.693 -0.006 0.074 0.063 0.125 -0.555 0.396 0.008
H -1.806 1.855 1.046 -0.058 0.168 0.037 1.669 -0.713 -0.877 0.125
H 0.138 0.221 -1.821 -0.067 0.049 -0.008 0.538 1.171 -1.092 -0.015
H 0.625 -3.283 -2.584 0.045 -0.049 -0.101 -0.352 1.746 0.689 0.085

Sum of the work: 2.629 eV. Energy above the relaxed shape: 2.570 eV

CC(=O)[C@@H]1O[C@H]1C(=O)O

15
positions, displacements, forces, work
C -0.786 -0.018 -2.241 0.041 -0.009 0.025 -2.735 0.296 -0.884 0.068
C -1.297 -0.492 -0.886 -0.008 0.001 0.036 -0.237 -0.605 -1.507 0.026
O -2.196 -1.318 -0.802 -0.037 0.003 -0.031 0.957 0.973 0.584 0.025
C -0.613 0.123 0.298 0.032 0.022 0.001 -1.290 -0.478 -0.208 0.026
O 0.172 1.284 0.094 0.025 0.016 -0.028 0.030 -0.382 0.298 0.007
C 0.813 0.047 0.446 -0.011 -0.017 0.017 1.784 -0.030 -1.798 0.025
C 1.441 -0.069 1.775 -0.001 0.001 -0.008 0.461 -0.238 0.179 0.001
O 2.393 -0.761 1.989 0.005 0.019 -0.008 0.598 -0.557 -0.160 0.003
O 0.849 0.642 2.705 0.035 -0.015 -0.011 -1.282 0.990 0.150 0.031
H -1.236 -0.663 -3.059 -0.008 -0.004 -0.024 0.611 0.717 1.138 0.018
H 0.265 -0.004 -2.310 0.006 -0.038 0.015 1.251 0.120 -0.044 -0.001
H -1.181 1.037 -2.400 0.008 0.028 0.013 0.638 -1.172 0.211 0.012
H -1.189 0.074 1.190 0.053 0.004 -0.010 -0.441 0.229 0.676 0.015
H 1.456 -0.377 -0.370 0.027 -0.015 -0.009 -0.774 0.338 0.938 0.017
H 1.274 0.492 3.543 -0.001 0.001 -0.005 0.431 -0.199 0.427 0.001

Sum of the work: 0.275 eV. Energy above the relaxed shape: 0.277 eV